Reaction energies (calculated, gas phase, 298.15 K, ±0.8 kcal/mol)

reaction	type	heat of reaction (kcal/mol)	ΔG (kcal/mol)
NC(=O)C1CCCC(C(=O)O)C1 + methane (C) ⇌ CC1CCCC(C(=O)O)C1 + formamide (NC=O)	exchange of groups with methane	8.1	5.8
NC(=O)C1CCCC(C(=O)O)C1 + methane (C) ⇌ CC1CCCC(C(N)=O)C1 + formic acid (O=CO)	exchange of groups with methane	9.3	6.7
NC(=O)C1CCCC(C(=O)O)C1 + chlorine (ClCl) ⇌ NC(=O)C1CCCC(C(=O)O)C1Cl + hydrogen chloride (Cl)	chlorination of a saturated carbon	-29.9	-29.0
NC(=O)C1CCCC(C(=O)O)C1 + methylamine (CN) ⇌ CNC(=O)C1CCCC(C(N)=O)C1 + water (O)	condensation of the acid with methylamine	-5.3	-5.2
NC(=O)C1CCCC(C(=O)O)C1 + methanol (CO) ⇌ COC(=O)C1CCCC(C(N)=O)C1 + water (O)	esterification with methanol	-4.2	-3.6
NC(=O)C1CCCC(C(=O)O)C1 ⇌ carbamoylcyclohexane (NC(=O)C1CCCCC1) + carbon dioxide (O=C=O)	loss of carbon dioxide	-4.9	-16.1
NC(=O)C1CCCC(C(=O)O)C1 + water (O) ⇌ ammonia (N) + O=C(O)C1CCCC(C(=O)O)C1	hydrolysis of the C(=O)-N bond	1.3	1.7
NC(=O)C1CCCC(C(=O)O)C1 + chlorine (ClCl) ⇌ NC(=O)C1CCC(Cl)C(C(=O)O)C1 + hydrogen chloride (Cl)	chlorination of a saturated carbon	-30.2	-30.2
NC(=O)C1CCCC(C(F)(F)F)C1 + chlorine (ClCl) ⇌ NC(=O)C1CC(C(F)(F)F)CCC1Cl + hydrogen chloride (Cl)	chlorination of a saturated carbon	-31.7	-30.5
NC(=O)C1CCCC(C(F)(F)F)C1 + water (O) ⇌ ammonia (N) + O=C(O)C1CCCC(C(F)(F)F)C1	hydrolysis of the C(=O)-N bond	0.7	1.3
NC(=O)C1CCCC(C(F)(F)F)C1 + methane (C) ⇌ CC1CCCC(C(N)=O)C1 + fluoroform (FC(F)F)	exchange of groups with methane	9.3	7.3
NC(=O)C1CCCC(C(F)(F)F)C1 + chlorine (ClCl) ⇌ NC(=O)C1CC(Cl)CC(C(F)(F)F)C1 + hydrogen chloride (Cl)	chlorination of a saturated carbon	-30.6	-30.0
NC(=O)C1CCCC(C(F)(F)F)C1 + methane (C) ⇌ CC1CCCC(C(F)(F)F)C1 + formamide (NC=O)	exchange of groups with methane	7.2	5.4
NC(=O)C1CCCC(C(N)=O)C1 + methane (C) ⇌ CC1CCCC(C(N)=O)C1 + formamide (NC=O)	exchange of groups with methane	8.2	5.3
NC(=O)C1CCCC(C(N)=O)C1 + chlorine (ClCl) ⇌ NC(=O)C1CCC(Cl)C(C(N)=O)C1 + hydrogen chloride (Cl)	chlorination of a saturated carbon	-31.8	-31.1
NC(=O)C1CCCC(C(N)=O)C1 + chlorine (ClCl) ⇌ NC(=O)C1CC(Cl)CC(C(N)=O)C1 + hydrogen chloride (Cl)	chlorination of a saturated carbon	-30.1	-30.0
NC(=O)C1CCCC(C(N)=O)C1 + water (O) ⇌ ammonia (N) + NC(=O)C1CCCC(C(=O)O)C1	hydrolysis of the C(=O)-N bond	0.6	0.8